## Wheel of single atoms of Al, Cl and H, Al11H10Cl5, calculated

Start (Å):
Cl 4.03 1.48 0.05
Al 3.22 2.68 0.06
Cl 2.02 3.87 0.03
Al 0.74 4.18 0.05
H -0.69 4.09 0.05
H -2.24 3.72 0.13
Al -3.19 2.62 0.01
H -3.99 1.39 -0.10
Al -4.43 0.09 -0.13
H -4.02 -1.42 0.05
Al -3.19 -2.70 -0.04
H -2.05 -3.72 -0.10
H -0.74 -4.25 -0.07
Al 0.70 -4.22 -0.04
H 2.22 -3.69 -0.14
H 3.30 -2.75 0.02
Al 4.25 -1.53 -0.01
Al -3.01 -0.01 -0.05
Al -1.38 0.02 -0.06
Cl 0.08 -0.11 -0.00
Cl 1.50 0.02 0.03
Cl 3.04 -0.12 -0.04
H 0.02 -2.91 0.02
Al 0.02 -1.57 -0.08
Al 0.02 1.43 -0.01
H 0.08 3.00 0.01

Relaxed: Al11H10Cl5
Energy released: 3403 kcal/mol, ±2%

Relaxed positions (Å):
Cl (4.91, 1.33, -3.25); Al (4.55, 1.42, 0.77); Cl (3.75, 3.82, 0.68); Al (1.74, 3.99, -0.16); H (1.24, 5.45, -0.35); H (-4.37, 2.67, 0.65); Al (-3.73, 1.51, -0.19); H (-4.01, 1.80, -1.84); Al (-3.20, 0.40, -2.51); H (-3.57, -4.59, -0.86); Al (-2.86, -3.64, 0.17); H (-1.23, -3.24, -0.15); H (-0.95, -4.32, 3.40); Al (-2.04, -3.31, 2.88); H (-3.24, -2.79, 3.76); H (5.23, -1.26, -1.47); Al (4.54, 0.14, -1.54); Al (-3.44, -1.04, -0.31); Al (-1.29, 0.39, -0.53); Cl (2.30, 0.78, 1.42); Cl (1.89, 2.72, -1.98); Cl (2.26, -0.48, -1.65); H (-2.86, -4.36, 1.68); Al (-1.24, -1.79, 0.93); Al (1.12, 1.12, -0.47); H (0.81, 2.85, 0.53)

Heated to 2200 K, 1.5 ps at each temperature: Al8H7Cl, AlHCl2, AlH2Cl and AlCl